## Computed enthalpies of isomers of C9H10O3S2 (isolated molecules, 298.15 K, machine-learned potential, ±0.03 eV)

isomer	relative enthalpy (eV)
O=C(O)CCC(=O)SCc1cccs1	0.000
O=C(O)CSSCOc1ccccc1	0.457
CS(=O)(=O)CC(=O)c1cccc(S)c1	0.931
CS(=O)(=O)c1cccc(C(=O)CS)c1	1.002
C[S@](=O)C(=O)CCC(=O)c1cccs1	1.583
C[S@](=O)/C=C/C(=O)OCc1cccs1	2.008